Conformers of O=C(O)[C@H](Br)C[C@@H]1CO1, computed (gas phase, atoms numbered as in the SMILES, hydrogens last, machine-learned potential, ±0.1 kcal/mol)

| conformer | shape | ΔE (kcal/mol) |
| --- | --- | --- |
| 1 | O1-C2-O3-H10 -3°; O1-C2-C4-Br5 103°; C2-C4-C6-C7 -175°; C4-C6-C7-C8 138° | 0.00 |
| 2 | O1-C2-O3-H10 -2°; O1-C2-C4-Br5 -112°; C2-C4-C6-C7 -65°; C4-C6-C7-C8 141° | 1.40 |
| 3 | O1-C2-O3-H10 2°; O1-C2-C4-Br5 -106°; C2-C4-C6-C7 -173°; C4-C6-C7-C8 -101° | 1.57 |
| 4 | O1-C2-O3-H10 0°; O1-C2-C4-Br5 23°; C2-C4-C6-C7 58°; C4-C6-C7-C8 -93° | 2.31 |